A relaxed molecule: calculated positions (Å); atoms in the order of the SMILES, hydrogens last

atom x y z
C1 0.796 1.824 -1.251
C2 0.785 1.047 -2.333
C3 -0.282 0.038 -2.620
O4 0.244 -1.284 -2.681
C5 0.576 -1.786 -1.391
C6 -0.666 -2.226 -0.677
C7 -1.192 -1.697 0.436
C8 -0.630 -0.603 1.246
C9 -1.473 0.438 1.650
C10 -0.984 1.511 2.384
C11 0.360 1.553 2.742
C12 1.203 0.511 2.374
C13 0.712 -0.560 1.635
H14 0.012 1.760 -0.506
H15 1.587 2.540 -1.078
H16 1.590 1.107 -3.057
H17 -1.075 0.103 -1.866
H18 -0.725 0.214 -3.599
H19 1.125 -1.032 -0.825
H20 1.236 -2.634 -1.567
H21 -1.227 -3.003 -1.184
H22 -2.157 -2.069 0.762
H23 -2.519 0.407 1.371
H24 -1.649 2.311 2.676
H25 0.744 2.386 3.315
H26 2.243 0.528 2.665
H27 1.367 -1.380 1.376

Bonds of each atom but hydrogen, with their lengths:
C1: C2 1.332, H14 1.083, H15 1.081
C2: C1 1.332, C3 1.496, H16 1.084
C3: C2 1.496, O4 1.424, H17 1.096, H18 1.089
O4: C3 1.424, C5 1.423
C5: O4 1.423, C6 1.499, H19 1.091, H20 1.089
C6: C5 1.499, C7 1.340, H21 1.084
C7: C6 1.340, C8 1.473, H22 1.084
C8: C7 1.473, C9 1.399, C13 1.398
C9: C8 1.399, C10 1.389, H23 1.083
C10: C9 1.389, C11 1.391, H24 1.081
C11: C10 1.391, C12 1.390, H25 1.082
C12: C11 1.390, C13 1.391, H26 1.080
C13: C8 1.398, C12 1.391, H27 1.081

Double bonds: C1=C2, C6=C7
Aromatic bonds: C8:C9, C8:C13, C9:C10, C10:C11, C11:C12, C12:C13

SMILES: C=CCOC/C=C\c1ccccc1